Acidities (calculated, gas phase, 298.15 K, machine-learned potential, ±0.5 kcal/mol)

C#CC(C)CCC#N

| ion formed | atom | deprotonation enthalpy (kcal/mol) |
| --- | --- | --- |
| C#CC(C)C[CH-]C#N | C | 369.8 |
| [C-]#CC(C)CCC#N | C | 370.0 |

C#CC(C)CCC(=O)OC

| ion formed | atom | deprotonation enthalpy (kcal/mol) |
| --- | --- | --- |
| C#CC(C)C[CH-]C(=O)OC | C | 367.0 |
| [C-]#CC(C)CCC(=O)OC | C | 376.4 |

C#CC(C)CCCc1ccccc1

| ion formed | atom | deprotonation enthalpy (kcal/mol) |
| --- | --- | --- |
| [C-]#CC(C)CCCc1ccccc1 | C | 375.1 |

C#CC(C)CCF

| ion formed | atom | deprotonation enthalpy (kcal/mol) |
| --- | --- | --- |
| [C-]#CC(C)CCF | C | 375.3 |

C#CC(C)CCS

| ion formed | atom | deprotonation enthalpy (kcal/mol) |
| --- | --- | --- |
| C#CC(C)CC[S-] | S | 349.6 |
| [C-]#CC(C)CCS | C | 373.4 |